## Tautomers (calculated, isolated molecules, 298.15 K, ±0.4 kcal/mol)

tautomer A: tautomer B, ΔH (A to B) (kcal/mol), ΔG (A to B) (kcal/mol)
COP(=O)(OC)OC(C)C[N+](=O)[O-]: COP(=O)(OC)OC(C)C=[N+]([O-])O, 13.9, 13.2
CSC(C)CC(=O)O: CSC(C)C=C(O)O, 21.3, 21.8
CSC(C)CNC(C)=O: C=C(O)NCC(C)SC, 24.7, 25.7
CSC(C)CNC(C)=O: CSC(C)CN=C(C)O, 13.7, 13.9
CSC(C)COC(C)=O: C=C(O)OCC(C)SC, 26.3, 26.8
CN=NCC(=O)O: CN=NC=C(O)O, 11.2, 12.6
CN=NCC(=O)O: CNN=CC(=O)O, -5.5, -4.8
CN=NCC(C)=O: CNN=CC(C)=O, -4.9, -4.3
CN=NCC(C)=O: CN=NC=C(C)O, -0.9, 0.6
CN=NCC(C)=O: C=C(O)CN=NC, 9.9, 11.1
CN=NCC(C)=O: C=C(O)C=NNC, 3.8, 5.5
CN=NCC(N)=O: CNN=CC(N)=O, -3.1, -2.6
CN=NCC(N)=O: CN=NC=C(N)O, 9.5, 10.8
CN=NCC(N)=O: CN=NCC(=N)O, 12.2, 12.5
CN=NCC(N)=O: CNN=CC(=N)O, 8.2, 9.6
CN=NCNC(C)=O: CN=NCN=C(C)O, 12.1, 12.8
CN=NCNC(C)=O: C=C(O)NCN=NC, 24.0, 24.8
CC(=O)CC[N+](C)(C)[O-]: C=C(O)CC[N+](C)(C)[O-], 5.8, 6.7
CC(=O)CC[N+](C)(C)[O-]: CC(O)=CC[N+](C)(C)[O-], -1.1, -0.4
C[N+](C)([O-])CCC(N)=O: C[N+](C)([O-])CCC(=N)O, 13.0, 13.5
C[N+](C)([O-])CCC(N)=O: C[N+](C)([O-])CC=C(N)O, 11.5, 12.1